# Geometry and vibrations of C[C@@H]1[C@H]2CC[C@@H]2[C@@H](CNCN)C[C@H]1Nc1cnccn1, C15H25N5 (computed, isolated molecules, Å, at the energy minimum)

45
C[C@@H]1[C@H]2CC[C@@H]2[C@@H](CNCN)C[C@H]1Nc1cnccn1 C15H25N5
C -0.155 -2.421 -2.668
C -0.055 -1.064 -1.989
C 1.365 -0.653 -1.683
C 2.503 -0.211 -2.628
C 2.955 0.736 -1.475
C 1.488 0.704 -1.000
C 0.886 0.705 0.384
C 0.937 2.046 1.095
N 2.310 2.460 1.336
C 2.442 3.771 1.949
N 1.837 4.008 3.252
C -0.572 0.258 0.179
C -0.762 -1.047 -0.621
N -2.178 -1.331 -0.795
C -2.959 -1.798 0.226
C -4.368 -1.819 0.085
N -5.162 -2.302 1.016
C -4.567 -2.784 2.123
C -3.196 -2.758 2.264
N -2.375 -2.261 1.327
H 0.377 -2.411 -3.619
H -1.188 -2.708 -2.854
H 0.297 -3.190 -2.039
H -0.513 -0.298 -2.629
H 1.793 -1.402 -1.003
H 2.119 0.365 -3.471
H 3.200 -0.964 -2.987
H 3.391 1.698 -1.726
H 3.609 0.210 -0.779
H 0.938 1.434 -1.609
H 1.404 -0.040 1.002
H 0.333 1.987 2.013
H 0.471 2.805 0.456
H 2.780 1.766 1.905
H 3.505 3.985 2.036
H 2.015 4.496 1.256
H 2.207 3.370 3.944
H 0.836 3.877 3.223
H -1.099 1.059 -0.355
H -1.072 0.131 1.141
H -0.357 -1.872 -0.030
H -2.656 -0.782 -1.490
H -4.830 -1.431 -0.817
H -5.208 -3.186 2.894
H -2.725 -3.140 3.160

Frequencies (harmonic, cm-1): 26, 36, 43, 48, 60, 75, 124, 148, 170, 175, 198, 202, 221, 234, 254, 269, 281, 314, 352, 372, 418, 426, 430, 437, 490, 516, 530, 541, 564, 603, 623, 648, 690, 743, 767, 782, 812, 824, 841, 846, 888, 897, 907, 920, 931, 950, 975, 979, 984, 1018, 1021, 1031, 1041, 1049, 1065, 1079, 1087, 1101, 1108, 1139, 1146, 1156, 1163, 1168, 1179, 1195, 1208, 1211, 1224, 1231, 1237, 1256, 1264, 1273, 1291, 1299, 1314, 1317, 1336, 1346, 1360, 1362, 1377, 1383, 1389, 1400, 1412, 1413, 1420, 1429, 1435, 1484, 1486, 1488, 1501, 1504, 1506, 1509, 1511, 1516, 1537, 1588, 1634, 1663, 2946, 2976, 2978, 2988, 2994, 3002, 3027, 3031, 3055, 3058, 3061, 3065, 3076, 3103, 3110, 3120, 3120, 3138, 3147, 3178, 3206, 3506, 3510, 3601, 3610
Zero-point energy: 250.2 kcal/mol
Entropy at 298.15 K (vibrations below 60 cm^-1 counted as 60): 598.7 J/(mol K)
Rotational constants (GHz): 0.437, 0.184, 0.137